# Calculated proton affinities of CN(C)c1cc(C=O)nc(C(=O)O)c1 (isolated molecules, 298.15 K, machine-learned potential, ±0.6 kcal/mol)

ion formed	atom	proton affinity (kcal/mol)
CN(C)c1cc(C=O)[nH+]c(C(=O)O)c1	N	229.8
CN(C)c1cc(C=O)nc(C(O)=[OH+])c1	O	205.7
C[NH+](C)c1cc(C=O)nc(C(=O)O)c1	N	205.2
CN(C)c1cc(C=[OH+])nc(C(=O)O)c1	O	204.3